Calculated positions (Å), relaxed molecules. Atoms in no particular order

| atom | x (Å) | y (Å) | z (Å) |
| --- | --- | --- | --- |
| C1 | -1.59 | 0.39 | 0.89 |
| H2 | -0.13 | -1.50 | 2.16 |
| C3 | 0.48 | 0.56 | -0.43 |
| C4 | -2.73 | 0.74 | 1.09 |
| C5 | 2.31 | -0.72 | -0.05 |
| N6 | 1.71 | 0.23 | -0.77 |
| N7 | -0.99 | 1.15 | -2.17 |
| C8 | 0.39 | -1.02 | 1.34 |
| O9 | -1.52 | 2.06 | -2.73 |
| H10 | 3.32 | -0.97 | -0.34 |
| H11 | -3.72 | 1.05 | 1.28 |
| O12 | -0.08 | 1.61 | -1.14 |
| O13 | -1.09 | -0.04 | -2.32 |
| C14 | 1.69 | -1.37 | 1.01 |
| C15 | -0.25 | -0.02 | 0.61 |
| H16 | 2.21 | -2.14 | 1.56 |

Bonds of each atom but hydrogen, with their lengths:
C1: C4 1.21, C15 1.43
C3: N6 1.32, O12 1.39, C15 1.40
C4: C1 1.21, H11 1.05
C5: N6 1.33, H10 1.08, C14 1.39
N6: C3 1.32, C5 1.33
N7: O9 1.19, O12 1.45, O13 1.20
C8: H2 1.08, C14 1.39, C15 1.39
O9: N7 1.19
O12: C3 1.39, N7 1.45
O13: N7 1.20
C14: C5 1.39, C8 1.39, H16 1.08
C15: C1 1.43, C3 1.40, C8 1.39

Double bond: N7=O9
Triple bond: C1#C4
Aromatic bonds: C3:N6, C3:C15, C5:N6, C5:C14, C8:C14, C8:C15

SMILES: C#Cc1cccnc1O[N+](=O)[O-]

Atoms in the order of the SMILES: C4, C1, C15, C8, C14, C5, N6, C3, O12, N7, O9, O13

| atom | x (Å) | y (Å) | z (Å) |
| --- | --- | --- | --- |
| H1 | -0.27 | -0.87 | -3.37 |
| H2 | -0.34 | 2.09 | 3.62 |
| C3 | -1.58 | 0.16 | -0.81 |
| H4 | -2.27 | 0.27 | -1.65 |
| C5 | 0.61 | -1.28 | 0.32 |
| H6 | -2.17 | 0.11 | 0.10 |
| O7 | 0.33 | 2.09 | 2.92 |
| C8 | 0.38 | -0.93 | -2.49 |
| C9 | 0.10 | 1.00 | 2.17 |
| H10 | -0.94 | 1.04 | -0.78 |
| N11 | 1.35 | -0.04 | 0.28 |
| H12 | 0.88 | 0.02 | -2.35 |
| H13 | 1.32 | -2.08 | 0.11 |
| O14 | -0.80 | 0.23 | 2.39 |
| P15 | -0.65 | -1.40 | -1.04 |
| H16 | 1.12 | -1.70 | -2.68 |
| H17 | 1.71 | 1.83 | 0.95 |
| H18 | 0.10 | -1.48 | 1.26 |
| C19 | 1.11 | 0.93 | 1.06 |

Bonds of each atom but hydrogen, with their lengths:
C3: H4 1.09, H6 1.09, H10 1.09, P15 1.83
C5: N11 1.44, H13 1.09, P15 1.86, H18 1.09
O7: H2 0.97, C9 1.34
C8: H1 1.10, H12 1.08, P15 1.84, H16 1.08
C9: O7 1.34, O14 1.20, C19 1.50
N11: C5 1.44, C19 1.27
O14: C9 1.20
P15: C3 1.83, C5 1.86, C8 1.84
C19: C9 1.50, N11 1.27, H17 1.09

Double bonds: C9=O14, N11=C19

SMILES: CP(C)C/N=C\C(=O)O

Atoms in the order of the SMILES: C8, P15, C3, C5, N11, C19, C9, O14, O7

| atom | x (Å) | y (Å) | z (Å) |
| --- | --- | --- | --- |
| H1 | 3.68 | 0.91 | 2.01 |
| C2 | -3.02 | 0.54 | 0.09 |
| H3 | -3.89 | -0.10 | 0.06 |
| C4 | 1.69 | -3.39 | -1.47 |
| O5 | -4.62 | 3.69 | -0.27 |
| H6 | 3.09 | -3.45 | 0.07 |
| H7 | 3.60 | -2.56 | -1.34 |
| H8 | -2.25 | 3.84 | -0.07 |
| H9 | 0.35 | -1.41 | -0.79 |
| C10 | 2.34 | -1.45 | -0.02 |
| C11 | 1.07 | -0.91 | -0.17 |
| C12 | -3.17 | 1.91 | -0.02 |
| H13 | 4.27 | -1.21 | 0.89 |
| C14 | 0.82 | -3.91 | -2.12 |
| N15 | -4.52 | 2.47 | -0.18 |
| H16 | 0.04 | 2.90 | 0.19 |
| H17 | -1.62 | -1.05 | 0.34 |
| C18 | -1.75 | 0.02 | 0.24 |
| C19 | 1.68 | 0.95 | 1.24 |
| C20 | 2.95 | 0.41 | 1.40 |
| C21 | 2.75 | -2.75 | -0.69 |
| C22 | -2.09 | 2.78 | 0.03 |
| C23 | 0.73 | 0.30 | 0.46 |
| C24 | 3.28 | -0.79 | 0.77 |
| H25 | 1.42 | 1.87 | 1.75 |
| C26 | -0.63 | 0.86 | 0.29 |
| O27 | -5.46 | 1.69 | -0.20 |
| H28 | 0.05 | -4.38 | -2.69 |
| C29 | -0.82 | 2.24 | 0.18 |

Bonds of each atom but hydrogen, with their lengths:
C2: H3 1.08, C12 1.38, C18 1.38
C4: C14 1.20, C21 1.46
O5: N15 1.23
C10: C11 1.39, C21 1.52, C24 1.39
C11: H9 1.07, C10 1.39, C23 1.41
C12: C2 1.38, N15 1.47, C22 1.39
C14: C4 1.20, H28 1.07
N15: O5 1.23, C12 1.47, O27 1.22
C18: C2 1.38, H17 1.08, C26 1.40
C19: C20 1.39, C23 1.39, H25 1.08
C20: H1 1.07, C19 1.39, C24 1.39
C21: C4 1.46, H6 1.09, H7 1.09, C10 1.52
C22: H8 1.08, C12 1.39, C29 1.39
C23: C11 1.41, C19 1.39, C26 1.48
C24: C10 1.39, H13 1.08, C20 1.39
C26: C18 1.40, C23 1.48, C29 1.40
O27: N15 1.22
C29: H16 1.08, C22 1.39, C26 1.40

Double bond: O5=N15
Triple bond: C4#C14
Aromatic bonds: C2:C12, C2:C18, C10:C11, C10:C24, C11:C23, C12:C22, C18:C26, C19:C20, C19:C23, C20:C24, C22:C29, C26:C29

SMILES: C#CCc1cccc(-c2ccc([N+](=O)[O-])cc2)c1

Atoms in the order of the SMILES: C14, C4, C21, C10, C24, C20, C19, C23, C26, C18, C2, C12, N15, O5, O27, C22, C29, C11

| atom | x (Å) | y (Å) | z (Å) |
| --- | --- | --- | --- |
| C1 | 0.17 | 0.32 | 0.08 |
| F2 | 1.12 | 3.18 | -1.96 |
| O3 | -0.43 | 0.76 | 1.03 |
| C4 | 0.75 | 1.09 | -1.02 |
| N5 | -2.71 | -2.23 | 0.58 |
| C6 | -1.58 | -2.04 | 0.74 |
| O7 | 0.41 | -1.01 | -0.09 |
| C8 | 0.62 | 2.41 | -1.00 |
| H9 | 0.38 | -2.79 | 0.84 |
| H10 | 1.27 | 0.58 | -1.82 |
| C11 | -0.14 | -1.84 | 0.93 |
| H12 | 0.11 | 2.97 | -0.22 |
| H13 | 0.03 | -1.40 | 1.91 |

Bonds of each atom but hydrogen, with their lengths:
C1: O3 1.21, C4 1.46, O7 1.36
F2: C8 1.33
O3: C1 1.21
C4: C1 1.46, C8 1.33, H10 1.08
N5: C6 1.16
C6: N5 1.16, C11 1.47
O7: C1 1.36, C11 1.43
C8: F2 1.33, C4 1.33, H12 1.09
C11: C6 1.47, O7 1.43, H9 1.09, H13 1.09

Double bonds: C1=O3, C4=C8
Triple bond: N5#C6

SMILES: N#CCOC(=O)/C=C/F

Atoms in the order of the SMILES: N5, C6, C11, O7, C1, O3, C4, C8, F2

| atom | x (Å) | y (Å) | z (Å) |
| --- | --- | --- | --- |
| C1 | -3.85 | 0.17 | 1.70 |
| H2 | 2.72 | 1.32 | -2.78 |
| C3 | 3.05 | 1.58 | -1.77 |
| C4 | 2.79 | -0.80 | -1.02 |
| H5 | 3.88 | -0.90 | -1.05 |
| H6 | -4.23 | -0.15 | 0.74 |
| H7 | 2.76 | 0.92 | 0.25 |
| H8 | 2.40 | -1.12 | -1.99 |
| H9 | 0.24 | -1.02 | 0.12 |
| H10 | 2.41 | -1.48 | -0.26 |
| C11 | 2.40 | 0.65 | -0.75 |
| H12 | -2.77 | -2.62 | 2.24 |
| H13 | -1.44 | 1.49 | 0.51 |
| H14 | 0.60 | 0.25 | 1.28 |
| C15 | 0.15 | 0.06 | 0.31 |
| C16 | -1.33 | 0.41 | 0.42 |
| H17 | 0.67 | 1.91 | -0.62 |
| C18 | -2.20 | -2.09 | 1.47 |
| H19 | -2.70 | -2.23 | 0.50 |
| H20 | 0.50 | 0.58 | -1.75 |
| H21 | -4.44 | -0.28 | 2.50 |
| H22 | 2.79 | 2.62 | -1.58 |
| H23 | -1.21 | -2.53 | 1.42 |
| C24 | 0.88 | 0.85 | -0.76 |
| P25 | -2.10 | -0.33 | 1.94 |
| H26 | -3.93 | 1.25 | 1.79 |
| H27 | 4.14 | 1.49 | -1.74 |
| Cl28 | -2.17 | -0.01 | -1.12 |

Bonds of each atom but hydrogen, with their lengths:
C1: H6 1.08, H21 1.09, P25 1.84, H26 1.09
C3: H2 1.09, C11 1.53, H22 1.09, H27 1.09
C4: H5 1.09, H8 1.09, H10 1.09, C11 1.53
C11: C3 1.53, C4 1.53, H7 1.10, C24 1.53
C15: H9 1.10, H14 1.09, C16 1.52, C24 1.52
C16: H13 1.09, C15 1.52, P25 1.86, Cl28 1.80
C18: H12 1.09, H19 1.10, H23 1.08, P25 1.82
C24: C11 1.53, C15 1.52, H17 1.09, H20 1.09
P25: C1 1.84, C16 1.86, C18 1.82
Cl28: C16 1.80

SMILES: CC(C)CC[C@@H](Cl)P(C)C

Atoms in the order of the SMILES: C3, C11, C4, C24, C15, C16, Cl28, P25, C18, C1

| atom | x (Å) | y (Å) | z (Å) |
| --- | --- | --- | --- |
| C1 | -1.33 | -2.84 | -0.92 |
| C2 | 2.01 | 1.28 | 1.61 |
| H3 | -2.56 | 0.72 | -2.39 |
| Br4 | 2.94 | -1.50 | -0.22 |
| C5 | -2.38 | 1.36 | -1.53 |
| C6 | 0.46 | -0.35 | 0.70 |
| C7 | 0.59 | 0.75 | 1.79 |
| O8 | -1.17 | 0.96 | -0.87 |
| H9 | -3.22 | 1.30 | -0.83 |
| H10 | -2.19 | -2.92 | -0.26 |
| H11 | -2.24 | 2.38 | -1.85 |
| C12 | 1.59 | -0.08 | -0.32 |
| H13 | 3.22 | 1.38 | -0.24 |
| O14 | -2.27 | -0.60 | 0.87 |
| P15 | -1.16 | -0.39 | -0.06 |
| H16 | 2.73 | 0.61 | 2.08 |
| H17 | 0.39 | 0.35 | 2.78 |
| O18 | -1.08 | -1.46 | -1.23 |
| H19 | -1.53 | -3.34 | -1.86 |
| H20 | 1.58 | 2.04 | -0.35 |
| H21 | 2.14 | 2.27 | 2.04 |
| H22 | 1.27 | -0.11 | -1.35 |
| C23 | 2.19 | 1.26 | 0.10 |
| H24 | -0.13 | 1.55 | 1.60 |
| H25 | -0.46 | -3.28 | -0.45 |
| H26 | 0.59 | -1.34 | 1.15 |

Bonds of each atom but hydrogen, with their lengths:
C1: H10 1.09, O18 1.44, H19 1.08, H25 1.08
C2: C7 1.53, H16 1.09, H21 1.09, C23 1.52
Br4: C12 1.96
C5: H3 1.09, O8 1.44, H9 1.10, H11 1.08
C6: C7 1.55, C12 1.55, P15 1.79, H26 1.10
C7: C2 1.53, C6 1.55, H17 1.09, H24 1.09
O8: C5 1.44, P15 1.57
C12: Br4 1.96, C6 1.55, H22 1.08, C23 1.53
O14: P15 1.46
P15: C6 1.79, O8 1.57, O14 1.46, O18 1.59
O18: C1 1.44, P15 1.59
C23: C2 1.52, C12 1.53, H13 1.09, H20 1.09

Double bond: O14=P15

SMILES: COP(=O)(OC)[C@@H]1CCC[C@H]1Br

Atoms in the order of the SMILES: C1, O18, P15, O14, O8, C5, C6, C7, C2, C23, C12, Br4